Computed positions (bohr) and forces (hartree/bohr, ±0.00018), a distorted molecule. Atoms in the order of the SMILES, hydrogens last

C#CCC[C@@H](Br)CC=O

Energy above the relaxed shape: 0.0487 hartree

18
positions, forces
C -0.880 -0.286 -7.229 -0.0431 0.0397 -0.1431
C -0.169 -1.035 -5.298 0.0345 -0.0327 0.0995
C 0.722 -1.769 -2.773 0.0649 0.0275 -0.0394
C 0.220 0.231 -0.849 0.0134 -0.0178 0.0280
C 1.153 -0.640 1.846 -0.0063 0.0838 -0.0282
Br 4.924 -0.579 1.866 -0.0187 -0.0062 0.0026
C 0.180 1.488 3.765 0.0778 -0.0706 -0.0154
C -2.394 1.196 4.258 -0.0907 0.0266 0.0849
O -3.846 -0.478 3.750 0.0067 -0.0089 -0.0188
H -1.402 0.157 -9.265 0.0093 -0.0067 0.0464
H -0.118 -3.443 -2.259 -0.0189 -0.0415 0.0138
H 2.900 -2.114 -2.949 -0.0388 0.0035 0.0050
H -1.805 0.457 -0.823 -0.0077 0.0070 0.0077
H 1.154 1.991 -1.262 0.0007 0.0067 -0.0057
H 0.361 -2.399 2.256 -0.0012 -0.0300 0.0135
H 1.329 1.069 5.473 -0.0146 0.0098 0.0003
H 0.567 3.348 3.247 0.0125 0.0299 -0.0151
H -3.229 2.693 5.824 0.0202 -0.0200 -0.0360